Bond dissociation enthalpies, computed (gas phase, 298.15 K, ±0.02 eV):

CC1CCOCC1:

bond: radicals formed; bond dissociation enthalpy (eV)
C-C: methyl radical, [CH3] + [CH]1CCOCC1; 3.785
C-H: [CH2]C1CCOCC1 + hydrogen atom, [H]; 4.324
C-H: C[C]1CCOCC1 + hydrogen atom, [H]; 4.126
C-H: CC1[CH]COCC1 + hydrogen atom, [H]; 4.270
C-H: CC1C[CH]OCC1 + hydrogen atom, [H]; 4.068

NN1CCN(N)CC1:

N-N: amino radical, [NH2] + NN1CC[N]CC1; 2.795
N-H: [NH]N1CCN(N)CC1 + hydrogen atom, [H]; 3.560
C-H: NN1[CH]CN(N)CC1 + hydrogen atom, [H]; 4.079